Reaction thermochemistry, computed (gas phase, 298.15 K, ±0.9 kcal/mol)

reaction	heat of reaction (kcal/mol)
C#CC(Cl)NS(=O)(=O)c1cccc(C(N)=O)c1 + hydrogen chloride (Cl) = C#CCNS(=O)(=O)c1cccc(C(N)=O)c1 + chlorine (ClCl)	26.4
C=CCNS(=O)(=O)c1cccc(C(N)=O)c1 = C#CCNS(=O)(=O)c1cccc(C(N)=O)c1 + hydrogen ([H][H])	41.7
C#CCNS(=O)(=O)c1ccc(Cl)c(C)c1 + hydrogen chloride (Cl) = C#CCNS(=O)(=O)c1cccc(C)c1 + chlorine (ClCl)	29.8
C#CCNS(=O)(=O)c1cccc(C)c1[N+](=O)[O-] + water (O) = C#CCNS(=O)(=O)c1cccc(C)c1 + nitric acid (O[N+](=O)[O-])	25.1
C#CCNS(=O)(=O)c1cc(CC)cc([N+](=O)[O-])c1 + water (O) = C#CCNS(=O)(=O)c1cccc(CC)c1 + nitric acid (O[N+](=O)[O-])	27.7
C#CCNS(=O)(=O)c1cc(Cl)cc(CC)c1 + hydrogen chloride (Cl) = C#CCNS(=O)(=O)c1cccc(CC)c1 + chlorine (ClCl)	28.8
acetylene (C#C) + CCNS(=O)(=O)c1cccc(F)c1 = C#CCNS(=O)(=O)c1cccc(F)c1 + methane (C)	-4.0
C#CCNS(=O)(=O)c1cc(F)ccc1[N+](=O)[O-] + water (O) = C#CCNS(=O)(=O)c1cccc(F)c1 + nitric acid (O[N+](=O)[O-])	24.4
C=CCNS(=O)(=O)c1cccc(O)c1 = C#CCNS(=O)(=O)c1cccc(O)c1 + hydrogen ([H][H])	41.9
C#CC(Cl)NS(=O)(=O)c1cccc(O)c1 + hydrogen chloride (Cl) = C#CCNS(=O)(=O)c1cccc(O)c1 + chlorine (ClCl)	26.7
C#CC(Cl)NS(=O)(=O)c1cccc(OC(C)=O)c1 + hydrogen chloride (Cl) = C#CCNS(=O)(=O)c1cccc(OC(C)=O)c1 + chlorine (ClCl)	25.3
C#CCNS(=O)(=O)c1cccc(OC(=O)CCl)c1 + hydrogen chloride (Cl) = C#CCNS(=O)(=O)c1cccc(OC(C)=O)c1 + chlorine (ClCl)	21.8